## Proton affinities (calculated, isolated molecules, 298.15 K, machine-learned potential, ±1.9 kJ/mol)

### C#CCCC(=C)O

| ion formed | atom | proton affinity (kJ/mol) |
| --- | --- | --- |
| C#CCCC(=C)[OH2+] | O | 795 |

### C=CNC(C=C)CCl

| ion formed | atom | proton affinity (kJ/mol) |
| --- | --- | --- |
| C=C[NH2+]C(C=C)CCl | N | 905 |

### COC1CCCC1F

| ion formed | atom | proton affinity (kJ/mol) |
| --- | --- | --- |
| C[OH+]C1CCCC1F | O | 823 |